Computed isomers (gas phase, 298.15 K):

**C14H18O2 (±1.1 kJ/mol)**

isomer: enthalpy above the lowest of these (kJ/mol)
CC(=O)O[C@@H]1CC[C@@H](Cc2ccccc2)C1: 0.0
CC(=O)O[C@@H]1CC[C@H](Cc2ccccc2)C1: 0.1

**C10H18ClNS (±2 kJ/mol)**

CCCN[C@@H]1[C@@H]2CCC[C@@H]2S[C@@H]1Cl: 55.0
NC[C@@H]1CC[C@H]2CCSC[C@@H]2[C@@H]1Cl: 0.0

**C12H13NO4 (±1.1 kJ/mol)**

COc1ccc([C@@H]2COC(=O)[C@H]2C(N)=O)cc1: 0.0
COc1ccc([C@@H]2COC(=O)[C@@H]2C(N)=O)cc1: 3.7

**C9H18BN7O5S2 (±1.4 kJ/mol)**

NC[C@@H](O[C@]12S[C@@]1(B(O)O)CNC[C@@H]2N)S(=O)(=O)Nc1cn[nH]n1: 34.2
NC[C@@H](O[C@@]12S[C@]1(B(O)O)CNC[C@H]2N)S(=O)(=O)Nc1cn[nH]n1: 0.0

**C9H12N2O5 (±1.1 kJ/mol)**

COc1conc1OC[C@@]1(/C=N\O)C[C@@H]1O: 20.7
COc1conc1OC[C@@]1(/C=N/O)C[C@@H]1O: 19.4
COc1conc1OC[C@@]1(/C=N/O)C[C@H]1O: 0.0
COc1conc1OC[C@@]1(/C=N\O)C[C@H]1O: 7.9

**C15H24N4OS2 (±1.3 kJ/mol)**

CC(C)(C)[C@@H]1CC[C@@H]2CSCC[C@@H]2[C@H]1NC(=O)c1nnns1: 26.1
CC(C)(C)[C@@H]1CC[C@@H]2CSCC[C@H]2[C@@H]1NC(=O)c1nnns1: 25.8
CC(C)(C)[C@@H]1CC[C@@H]2CSCC[C@@H]2[C@@H]1NC(=O)c1nnns1: 34.7
CC(C)(C)[C@@H]1CC[C@H]2CSCC[C@@H]2[C@@H]1NC(=O)c1nnns1: 0.0

**C12H25BN4O5 (±1.3 kJ/mol)**

CC(=O)NC[C@@H]1C[C@@H](CCO)[C@@]2(NN)C[C@H]2N1B(O)OCO: 0.0
CC(=O)NC[C@@H]1C[C@@H](CCO)[C@]2(NN)C[C@@H]2N1B(O)OCO: 43.3

**C6H6N6 (±0.9 kJ/mol)**

C(=N/c1ncc[nH]1)/c1ncn[nH]1: 0.0
C(=N\c1ncc[nH]1)/c1ncn[nH]1: 6.7